## Calculated bond lengths and angles (isolated molecules, atoms numbered as in the SMILES, hydrogens last)

### CC(C)(S)CF

| bond | length (Å) |
| --- | --- |
| C1-C2 | 1.521 |
| C2-C3 | 1.524 |
| C2-S4 | 1.826 |
| C2-C5 | 1.519 |
| C5-F6 | 1.392 |

| angle | value (degrees) |
| --- | --- |
| C1-C2-C3 | 111.1 |
| C1-C2-S4 | 111.3 |
| C1-C2-C5 | 111.0 |
| C3-C2-S4 | 106.3 |
| C3-C2-C5 | 110.3 |
| S4-C2-C5 | 106.8 |
| C2-C5-F6 | 109.9 |

### Oc1cncc(Cl)c1

| bond | length (Å) |
| --- | --- |
| O1-C2 | 1.358 |
| C2:C3 | 1.392 |
| C3:N4 | 1.332 |
| N4:C5 | 1.331 |
| C5:C6 | 1.391 |
| C6-Cl7 | 1.726 |
| C6:C8 | 1.384 |
| C8:C2 | 1.388 |

| angle | value (degrees) |
| --- | --- |
| O1-C2-C3 | 123.0 |
| O1-C2-C8 | 118.0 |
| C3-C2-C8 | 119.1 |
| C2-C3-N4 | 123.1 |
| C3-N4-C5 | 118.4 |
| N4-C5-C6 | 121.8 |
| C5-C6-Cl7 | 119.6 |
| C5-C6-C8 | 120.4 |
| Cl7-C6-C8 | 120.0 |
| C6-C8-C2 | 117.2 |

### NCC/C=C/c1cccc(Cl)c1

| bond | length (Å) |
| --- | --- |
| N1-C2 | 1.459 |
| C2-C3 | 1.526 |
| C3-C4 | 1.495 |
| C4=C5 | 1.338 |
| C5-C6 | 1.468 |
| C6:C7 | 1.397 |
| C7:C8 | 1.390 |
| C8:C9 | 1.389 |
| C9:C10 | 1.390 |
| C10-Cl11 | 1.733 |
| C10:C12 | 1.384 |
| C12:C6 | 1.399 |

| angle | value (degrees) |
| --- | --- |
| N1-C2-C3 | 109.7 |
| C2-C3-C4 | 111.6 |
| C3-C4-C5 | 124.0 |
| C4-C5-C6 | 126.3 |
| C5-C6-C7 | 119.1 |
| C5-C6-C12 | 122.3 |
| C7-C6-C12 | 118.6 |
| C6-C7-C8 | 120.9 |
| C7-C8-C9 | 120.5 |
| C8-C9-C10 | 118.4 |
| C9-C10-Cl11 | 119.1 |
| C9-C10-C12 | 121.8 |
| Cl11-C10-C12 | 119.1 |
| C10-C12-C6 | 119.8 |

### COc1c(N(N)C#N)nnc2ccccc12

| bond | length (Å) |
| --- | --- |
| C1-O2 | 1.437 |
| O2-C3 | 1.353 |
| C3:C4 | 1.387 |
| C4-N5 | 1.414 |
| N5-N6 | 1.416 |
| N5-C7 | 1.341 |
| C7#N8 | 1.161 |
| C4:N9 | 1.344 |
| N9:N10 | 1.304 |
| N10:C11 | 1.355 |
| C11:C12 | 1.420 |
| C12:C13 | 1.365 |
| C13:C14 | 1.420 |
| C14:C15 | 1.367 |
| C15:C16 | 1.421 |
| C16:C3 | 1.403 |
| C16:C11 | 1.416 |

| angle | value (degrees) |
| --- | --- |
| C1-O2-C3 | 115.3 |
| O2-C3-C4 | 120.9 |
| O2-C3-C16 | 122.3 |
| C4-C3-C16 | 116.6 |
| C3-C4-N5 | 122.0 |
| C3-C4-N9 | 123.5 |
| N5-C4-N9 | 114.5 |
| C4-N5-N6 | 119.9 |
| C4-N5-C7 | 119.6 |
| N6-N5-C7 | 114.0 |
| N5-C7-N8 | 179.4 |
| C4-N9-N10 | 121.1 |
| N9-N10-C11 | 119.1 |
| N10-C11-C12 | 117.3 |

### C=C/C=C/[C@@H]1C[C@@H]1P(C)C

| bond | length (Å) |
| --- | --- |
| C1=C2 | 1.339 |
| C2-C3 | 1.451 |
| C3=C4 | 1.341 |
| C4-C5 | 1.471 |
| C5-C6 | 1.504 |
| C6-C7 | 1.505 |
| C7-P8 | 1.818 |
| P8-C9 | 1.836 |
| P8-C10 | 1.836 |
| C7-C5 | 1.524 |

| angle | value (degrees) |
| --- | --- |
| C1-C2-C3 | 123.9 |
| C2-C3-C4 | 123.4 |
| C3-C4-C5 | 123.9 |
| C4-C5-C6 | 120.2 |
| C4-C5-C7 | 120.8 |
| C6-C5-C7 | 59.6 |
| C5-C6-C7 | 60.9 |
| C6-C7-P8 | 119.5 |
| C6-C7-C5 | 59.6 |
| P8-C7-C5 | 120.3 |
| C7-P8-C9 | 99.1 |
| C7-P8-C10 | 98.5 |
| C9-P8-C10 | 99.5 |